Reaction energies (calculated, gas phase, 298.15 K, ±0.4 to 0.8 kcal/mol):

reaction: type, reaction enthalpy (kcal/mol)
- N=C(Cl)Cc1ccc([N+](=O)[O-])cc1 + C = CCc1ccc([N+](=O)[O-])cc1 + N=CCl: exchange of groups with methane, 7.8
- N=C(Cl)Cc1ccc([N+](=O)[O-])cc1 + ClCl = N=C(Cl)Cc1ccc([N+](=O)[O-])cc1Cl + Cl: chlorination of the aromatic ring, -27.6
- N=C(Cl)Cc1ccc([N+](=O)[O-])cc1 + ClCl = N=C(Cl)Cc1ccc([N+](=O)[O-])c(Cl)c1 + Cl: chlorination of the aromatic ring, -22.1
- N=C(Cl)Cc1ccc([N+](=O)[O-])cc1 + ClCl = N=C(Cl)C(Cl)c1ccc([N+](=O)[O-])cc1 + Cl: chlorination of a saturated carbon, -24.7
- N=C(N)CC(F)(F)F + C = CCC(F)(F)F + N=CN: exchange of groups with methane, 3.7
- N=C(N)CC(F)(F)F + C = CC(=N)N + CC(F)(F)F: exchange of groups with methane, -1.4
- N=C(N)CC(F)(F)F + ClCl = N=C(N)C(Cl)C(F)(F)F + Cl: chlorination of a saturated carbon, -23.1
- N=C(N)CC(F)(F)F + [H][H] = NC(N)CC(F)(F)F: hydrogenation of the C=N bond, -13.9
- N=C(N)CC(F)F + ClCl = N=C(N)CC(F)(F)Cl + Cl: chlorination of a saturated carbon, -29.0
- N=C(N)CC(F)F + C = CC(=N)N + CC(F)F: exchange of groups with methane, 0.4
- N=C(N)CC(F)F + ClCl = N=C(N)C(Cl)C(F)F + Cl: chlorination of a saturated carbon, -24.9
- N=C(N)CC(F)F + C = CCC(F)F + N=CN: exchange of groups with methane, 5.5
- N=C(N)CC1CO1 + [H][H] = NC(N)CC1CO1: hydrogenation of the C=N bond, -11.5
- N=C(N)CC1CO1 + O = N=C(N)CC(O)CO: opening of the epoxide with water, -24.0
- N=C(N)CC1CO1 + C = CCC1CO1 + N=CN: exchange of groups with methane, 7.9
- N=C(N)CC1CO1 + ClCl = N=C(N)C(Cl)C1CO1 + Cl: chlorination of a saturated carbon, -27.3
- N=C(N)CC=O + [H][H] = NC(N)CC=O: hydrogenation of the C=N bond, -14.0
- N=C(N)CC=O + C#N = N#CC(O)CC(=N)N: addition of hydrogen cyanide to the carbonyl group, -17.2
- N=C(N)CC=O + O = N=C(N)CC(O)O: hydration of the carbonyl group, -11.0
- N=C(N)CC=O + C = CCC=O + N=CN: exchange of groups with methane, 5.8
- N=C(N)CO = N=C(N)C=O + [H][H]: loss of hydrogen from the alcohol, 18.6
- N=C(N)CO + [H][H] = NC(N)CO: hydrogenation of the C=N bond, -12.9
- N=C(N)CO + C = CCO + N=CN: exchange of groups with methane, 8.2
- N=C(N)CO + ClCl = N=C(N)C(O)Cl + Cl: chlorination of a saturated carbon, -33.3
- N=C(N)C[N+](=O)[O-] + C = CC(=N)N + C[N+](=O)[O-]: exchange of groups with methane, 1.0
- N=C(N)C[N+](=O)[O-] + C = CC[N+](=O)[O-] + N=CN: exchange of groups with methane, 3.7
- N=C(N)C[N+](=O)[O-] + ClCl = N=C(N)C(Cl)[N+](=O)[O-] + Cl: chlorination of a saturated carbon, -22.7
- N=C(N)C[N+](=O)[O-] + [H][H] = NC(N)C[N+](=O)[O-]: hydrogenation of the C=N bond, -15.3
- N=C(N)C[SiH3] + C = CC[SiH3] + N=CN: exchange of groups with methane, 8.5
- N=C(N)C[SiH3] + [H][H] = NC(N)C[SiH3]: hydrogenation of the C=N bond, -11.7
- N=C(N)C[SiH3] + ClCl = N=C(N)C([SiH3])Cl + Cl: chlorination of a saturated carbon, -26.6
- N=C(N)C[SiH3] + C = CC(=N)N + C[SiH3]: exchange of groups with methane, 0.7